## Bonds broken and formed (computed, isolated molecules, 298.15 K, bond dissociation enthalpies in kJ/mol, machine-learned potential, ±2 kJ/mol)

FC(F)(F)c1cc(Br)ccn1 + O → Oc1ccnc(C(F)(F)F)c1 + Br: ΔH -3.2 kJ/mol
  broken: C-Br in FC(F)(F)c1cc(Br)ccn1 338.8, O-H in O 496.4
  formed: C-O in Oc1ccnc(C(F)(F)F)c1 473.7, Br-H in Br 364.7

O=CC1CC(F)C(=O)O1 + [H][H] → O=C1OCCC1F + C=O: ΔH -9.7 kJ/mol
  broken: C-C in O=CC1CC(F)C(=O)O1 332.3, H-H in [H][H] 435.4
  formed: C-H in O=C1OCCC1F 408.9, C-H in C=O 368.5